Geometry and vibrations of CC(C)(C)[C@H](CCc1csnn1)c1ccccc1, C15H20N2S, calculated (isolated molecules, Å, at the energy minimum)

38
C15H20N2S
C -2.18 -1.94 -0.82
C -0.67 -1.66 -0.75
C -0.05 -2.69 0.20
C -0.07 -1.84 -2.14
C -0.45 -0.23 -0.16
C -1.14 0.88 -0.96
C -1.01 2.26 -0.31
C -1.56 2.28 1.08
C -0.87 2.48 2.25
S -1.96 2.35 3.53
N -3.26 2.04 2.50
N -2.89 2.03 1.27
C 1.01 0.10 0.08
C 1.55 -0.00 1.36
C 2.88 0.31 1.61
C 3.71 0.72 0.58
C 3.19 0.83 -0.71
C 1.85 0.52 -0.95
H -2.66 -1.36 -1.60
H -2.67 -1.72 0.13
H -2.34 -3.00 -1.05
H 1.03 -2.55 0.27
H -0.24 -3.69 -0.17
H -0.47 -2.61 1.20
H -0.30 -2.83 -2.51
H 1.02 -1.73 -2.12
H -0.47 -1.12 -2.85
H -0.92 -0.26 0.82
H -2.20 0.65 -1.05
H -0.74 0.93 -1.98
H 0.04 2.56 -0.28
H -1.55 2.99 -0.91
H 0.18 2.67 2.37
H 0.91 -0.32 2.17
H 3.27 0.22 2.62
H 4.74 0.96 0.77
H 3.82 1.15 -1.52
H 1.47 0.62 -1.96

Harmonic vibrations (cm^-1): 19, 37, 46, 50, 66, 87, 141, 163, 224, 236, 254, 266, 280, 291, 310, 328, 341, 388, 394, 417, 423, 458, 510, 527, 542, 566, 611, 627, 636, 702, 718, 732, 777, 793, 803, 810, 865, 881, 898, 926, 946, 950, 952, 960, 969, 991, 998, 1006, 1016, 1022, 1049, 1052, 1060, 1090, 1118, 1141, 1167, 1173, 1202, 1207, 1222, 1239, 1270, 1277, 1285, 1312, 1341, 1350, 1356, 1367, 1385, 1397, 1402, 1404, 1430, 1484, 1487, 1487, 1493, 1494, 1495, 1512, 1517, 1526, 1531, 1542, 1629, 1650, 3006, 3023, 3027, 3032, 3052, 3059, 3095, 3098, 3101, 3103, 3110, 3113, 3117, 3120, 3165, 3177, 3186, 3194, 3206, 3256
Zero-point energy: 202.0 kcal/mol
Entropy at 298.15 K (vibrations below 60 cm^-1 counted as 60): 559.1 J/(mol K)
Rotational constants (GHz): 0.495, 0.297, 0.229